Electron affinities of radicals (computed, isolated molecules, 298.15 K, machine-learned potential, ±2 kJ/mol)

{"radical": "O=NOc1ccc([S])cc1", "anion": "O=NOc1ccc([S-])cc1", "electron_affinity_kj_per_mol": 249}
{"radical": "[O]Cc1cccc(OCCc2ccccc2)c1", "anion": "[O-]Cc1cccc(OCCc2ccccc2)c1", "electron_affinity_kj_per_mol": 238}
{"radical": "[CH2]C(=O)Nc1c[nH]c2cc(C=O)ccc12", "anion": "[CH2-]C(=O)Nc1c[nH]c2cc(C=O)ccc12", "electron_affinity_kj_per_mol": 192}
{"radical": "CC(=O)[N]c1c[nH]c2cc(C=O)ccc12", "anion": "CC(=O)[N-]c1c[nH]c2cc(C=O)ccc12", "electron_affinity_kj_per_mol": 255}
{"radical": "CC(=O)NC1=C[N]c2cc(C=O)ccc21", "anion": "CC(=O)Nc1c[n-]c2cc(C=O)ccc12", "electron_affinity_kj_per_mol": 291}
{"radical": "[CH2]S(=O)(=O)CC(=O)C(=O)CCC(=O)O", "anion": "[CH2-]S(=O)(=O)CC(=O)C(=O)CCC(=O)O", "electron_affinity_kj_per_mol": 278}
{"radical": "CS(=O)(=O)[CH]C(=O)C(=O)CCC(=O)O", "anion": "CS(=O)(=O)[CH-]C(=O)C(=O)CCC(=O)O", "electron_affinity_kj_per_mol": 394}
{"radical": "CS(=O)(=O)CC(=O)C(=O)[CH]CC(=O)O", "anion": "CS(=O)(=O)CC(=O)C(=O)[CH-]CC(=O)O", "electron_affinity_kj_per_mol": 361}
{"radical": "CS(=O)(=O)CC(=O)C(=O)C[CH]C(=O)O", "anion": "CS(=O)(=O)CC(=O)C(=O)C[CH-]C(=O)O", "electron_affinity_kj_per_mol": 267}
{"radical": "CS(=O)(=O)CC(=O)C(=O)CCC([O])=O", "anion": "CS(=O)(=O)CC(=O)C(=O)CCC(=O)[O-]", "electron_affinity_kj_per_mol": 437}
{"radical": "CCC(C)OC(=O)[CH]NC(C)=O", "anion": "CCC(C)OC(=O)[CH-]NC(C)=O", "electron_affinity_kj_per_mol": 162}
{"radical": "CCC(C)OC(=O)C[N]C(C)=O", "anion": "CCC(C)OC(=O)C[N-]C(C)=O", "electron_affinity_kj_per_mol": 281}
{"radical": "[CH2]C(=O)NCC(=O)OC(C)CC", "anion": "[CH2-]C(=O)NCC(=O)OC(C)CC", "electron_affinity_kj_per_mol": 166}
{"radical": "[CH2]C(=O)Oc1ccc2ccc(O)nc2c1", "anion": "[CH2-]C(=O)Oc1ccc2ccc(O)nc2c1", "electron_affinity_kj_per_mol": 229}
{"radical": "CC(=O)Oc1ccc2ccc([O])nc2c1", "anion": "CC(=O)Oc1ccc2ccc([O-])nc2c1", "electron_affinity_kj_per_mol": 304}
{"radical": "[NH]C(C(=O)OCBr)c1ccccc1", "anion": "[NH-]C(C(=O)OCBr)c1ccccc1", "electron_affinity_kj_per_mol": 174}
{"radical": "N[C](C(=O)OCBr)c1ccccc1", "anion": "N[C-](C(=O)OCBr)c1ccccc1", "electron_affinity_kj_per_mol": 182}
{"radical": "[C]#CC=CC(=O)OCC(C)C", "anion": "[C-]#CC=CC(=O)OCC(C)C", "electron_affinity_kj_per_mol": 347}
{"radical": "[NH]S(=O)(=O)c1cn[nH]c1", "anion": "[NH-]S(=O)(=O)c1cn[nH]c1", "electron_affinity_kj_per_mol": 323}
{"radical": "NS(=O)(=O)C1=C[N]N=C1", "anion": "NS(=O)(=O)c1cn[n-]c1", "electron_affinity_kj_per_mol": 387}
{"radical": "O=C[C]1CC2SCCC2(S(=O)(=O)c2nccc3ncncc23)CO1", "anion": "O=C[C-]1CC2SCCC2(S(=O)(=O)c2nccc3ncncc23)CO1", "electron_affinity_kj_per_mol": 193}
{"radical": "[CH2]C(=O)c1cc2ccc(-c3ccccc3)cc2o1", "anion": "[CH2-]C(=O)c1cc2ccc(-c3ccccc3)cc2o1", "electron_affinity_kj_per_mol": 225}